Computed acidities (isolated molecules, 298.15 K, ±0.02 eV):

CC(CF)S(C)(=O)=O:

| ion formed | atom | deprotonation enthalpy (eV) |
| --- | --- | --- |
| C[C-](CF)S(C)(=O)=O | C | 15.480 |
| [CH2-]S(=O)(=O)C(C)CF | C | 15.661 |

CC(CF)[N+](=O)[O-]:

| ion formed | atom | deprotonation enthalpy (eV) |
| --- | --- | --- |
| C[C-](CF)[N+](=O)[O-] | C | 15.091 |